**Reaction energies, calculated (gas phase, 298.15 K, ±3 kJ/mol)**

| reaction | ΔH (kJ/mol) | ΔG (kJ/mol) |
| --- | --- | --- |
| CC(=O)NCC(N)CC(=O)O + C → CC(=O)NCCN + CCC(=O)O | 35 | 16 |
| CC(=O)NCC(N)CF + ClCl → CC(=O)NCC(N)C(F)Cl + Cl | -132 | -129 |
| CC(=O)NCC(N)c1ccccc1 + ClCl → CC(=O)NC(Cl)C(N)c1ccccc1 + Cl | -139 | -137 |
| CC(=O)NCC(N)c1ccco1 + ClCl → NC(CNC(=O)CCl)c1ccco1 + Cl | -112 | -110 |
| CC(=O)NCCN + O → CC(=O)O + NCCN | 28 | 24 |
| CC(=O)OC(N)C[SiH3] + ClCl → CC(=O)OC(N)(Cl)C[SiH3] + Cl | -125 | -121 |
| CC(=O)OCC(C)N + ClCl → CC(=O)OCC(N)CCl + Cl | -118 | -114 |
| CC(=O)OCC(N)CO + C → CC(=O)OCC(C)N + CO | 30 | 17 |
| CC(C)(C)C(N)CCCl → C=CC(N)C(C)(C)C + Cl | 62 | 17 |
| CC(C)(C)CC(N)CC#N + ClCl → CC(C)(C)CC(N)(Cl)CC#N + Cl | -132 | -127 |
| CC(C)(C)CC(N)CN + C → CC(N)CC(C)(C)C + CN | 24 | 15 |
| CC(C)C(N)Cc1ccc(C#N)cc1 + ClCl → CC(C)C(N)Cc1ccc(C#N)c(Cl)c1 + Cl | -115 | -112 |